Conformers, computed (isolated molecules, atoms numbered as in the SMILES, hydrogens last, ±0.1 kcal/mol)

N#C[C@@H](N)COC(F)(F)F

conformer  shape                                                                     ΔE (kcal/mol)
1          C2-C3-N4-H12 -58°; C2-C3-C5-O6 -65°; C3-C5-O6-C7 -180°; C5-O6-C7-F8 59°   0.00
2          C2-C3-N4-H12 -60°; C2-C3-C5-O6 175°; C3-C5-O6-C7 178°; C5-O6-C7-F8 59°    0.82
3          C2-C3-N4-H12 180°; C2-C3-C5-O6 177°; C3-C5-O6-C7 178°; C5-O6-C7-F8 -179°  1.06
4          C2-C3-N4-H12 59°; C2-C3-C5-O6 -179°; C3-C5-O6-C7 -102°; C5-O6-C7-F8 177°  1.62
5          C2-C3-N4-H12 -68°; C2-C3-C5-O6 166°; C3-C5-O6-C7 171°; C5-O6-C7-F8 179°   1.68

N#C[C@@H](N)Cc1ccc(F)cc1

conformer  shape                                                   ΔE (kcal/mol)
1          C2-C3-N4-H14 -59°; C2-C3-C5-C6 -67°; C3-C5-C6-C7 86°    0.00
2          C2-C3-N4-H14 -59°; C2-C3-C5-C6 63°; C3-C5-C6-C7 87°     0.92
3          C2-C3-N4-H14 -177°; C2-C3-C5-C6 176°; C3-C5-C6-C7 -80°  1.60
4          C2-C3-N4-H14 69°; C2-C3-C5-C6 -68°; C3-C5-C6-C7 82°     2.13
5          C2-C3-N4-H14 -174°; C2-C3-C5-C6 64°; C3-C5-C6-C7 88°    2.41

N#CC[C@@H](N)C#N

conformer  shape                                ΔE (kcal/mol)
1          C2-C3-C4-N5 -58°; C3-C4-N5-H11 66°   0.00
2          C2-C3-C4-N5 62°; C3-C4-N5-H11 176°   0.62
3          C2-C3-C4-N5 174°; C3-C4-N5-H11 70°   0.90
4          C2-C3-C4-N5 -54°; C3-C4-N5-H11 -61°  1.86
5          C2-C3-C4-N5 174°; C3-C4-N5-H11 168°  2.33

N#CC[C@@H](N)[C@@H]1CO1

conformer  shape                                                   ΔE (kcal/mol)
1          C2-C3-C4-N5 63°; C3-C4-N5-H12 175°; C3-C4-C6-C7 -91°    0.00
2          C2-C3-C4-N5 62°; C3-C4-N5-H12 -59°; C3-C4-C6-C7 141°    0.19
3          C2-C3-C4-N5 -60°; C3-C4-N5-H12 -179°; C3-C4-C6-C7 141°  0.20
4          C2-C3-C4-N5 178°; C3-C4-N5-H12 171°; C3-C4-C6-C7 -89°   0.43
5          C2-C3-C4-N5 -55°; C3-C4-N5-H12 -63°; C3-C4-C6-C7 136°   0.94